Conformers, calculated (gas phase, atoms numbered as in the SMILES, hydrogens last, ±0.4 kJ/mol)

CC[C@@]1(Cl)CC[C@H]2CCCN[C@]2(C(F)F)C1:

conformer  shape                                                                                                                                                                                                      ΔE (kJ/mol)
1          C1-C2-C3-Cl4 63°; N11-C12-C13-F14 -173°                                                                                                                                                                    0.00
2          C1-C2-C3-Cl4 -61°; N11-C12-C13-F14 -172°                                                                                                                                                                   1.47
3          C1-C2-C3-Cl4 -61°; N11-C12-C13-F14 -48°                                                                                                                                                                    4.74
4          C1-C2-C3-Cl4 -61°; N11-C12-C13-F14 -87°; C2 on C3 axial; Cl4 on C3 equatorial; C8 on C7 equatorial; N11 on C12 equatorial; C13 on C12 axial; C6 on C7 equatorial; C13 on C12 axial; C16 on C12 equatorial  5.37
5          C1-C2-C3-Cl4 -173°; N11-C12-C13-F14 -49°                                                                                                                                                                   6.45

CC[C@@]1(Cl)CCC[C@@H](Cc2cc(O)ccn2)[C@@](N)(OC)C1:

conformer  shape                                                                                                                                ΔE (kJ/mol)
1          C1-C2-C3-Cl4 59°; C7-C8-C9-C10 -71°; C8-C9-C10-C11 119°; C11-C12-O13-H37 1°; C8-C17-N18-H40 -79°                                     0.00
2          C1-C2-C3-Cl4 65°; C7-C8-C9-C10 -60°; C8-C9-C10-C11 -75°; C11-C12-O13-H37 0°; C8-C17-N18-H40 34°                                      6.22
3          C1-C2-C3-Cl4 -56°; C7-C8-C9-C10 -71°; C8-C9-C10-C11 122°; C11-C12-O13-H37 0°; C8-C17-N18-H40 -83°                                    9.10
4          C1-C2-C3-Cl4 -65°; C7-C8-C9-C10 -143°; C8-C9-C10-C11 76°; C11-C12-O13-H37 -1°; C8-C17-N18-H40 48°; hydrogen bond N18-H···N16 2.18 Å  9.38
5          C1-C2-C3-Cl4 68°; C7-C8-C9-C10 61°; C8-C9-C10-C11 98°; C11-C12-O13-H37 -180°; C8-C17-N18-H40 -177°                                   10.75

CC[C@@]1(Cl)CCC[C@@H](Cc2cc(O)ccn2)[C@](N)(OC)C1:

conformer  shape                                                                                                   ΔE (kJ/mol)
1          C1-C2-C3-Cl4 65°; C7-C8-C9-C10 -73°; C8-C9-C10-C11 119°; C11-C12-O13-H37 0°; C8-C17-N18-H40 -60°        0.00
2          C1-C2-C3-Cl4 -65°; C7-C8-C9-C10 -149°; C8-C9-C10-C11 -123°; C11-C12-O13-H37 -179°; C8-C17-N18-H40 -56°  7.96
3          C1-C2-C3-Cl4 -68°; C7-C8-C9-C10 -58°; C8-C9-C10-C11 120°; C11-C12-O13-H37 -180°; C8-C17-N18-H40 -62°    15.30
4          C1-C2-C3-Cl4 -65°; C7-C8-C9-C10 -61°; C8-C9-C10-C11 -75°; C11-C12-O13-H37 180°; C8-C17-N18-H40 -37°     15.89
5          C1-C2-C3-Cl4 67°; C7-C8-C9-C10 -65°; C8-C9-C10-C11 128°; C11-C12-O13-H37 -180°; C8-C17-N18-H40 172°     16.18

CC[C@@]1(Cl)CCC[C@H](Cc2cc(O)ccn2)[C@@](N)(OC)C1:

conformer  shape                                                                                               ΔE (kJ/mol)
1          C1-C2-C3-Cl4 -176°; C7-C8-C9-C10 64°; C8-C9-C10-C11 -122°; C11-C12-O13-H37 0°; C8-C17-N18-H40 173°  0.00
2          C1-C2-C3-Cl4 -57°; C7-C8-C9-C10 66°; C8-C9-C10-C11 72°; C11-C12-O13-H37 179°; C8-C17-N18-H40 66°    2.03
3          C1-C2-C3-Cl4 -176°; C7-C8-C9-C10 164°; C8-C9-C10-C11 130°; C11-C12-O13-H37 0°; C8-C17-N18-H40 168°  3.31
4          C1-C2-C3-Cl4 -172°; C7-C8-C9-C10 66°; C8-C9-C10-C11 73°; C11-C12-O13-H37 180°; C8-C17-N18-H40 64°   6.41
5          C1-C2-C3-Cl4 -176°; C7-C8-C9-C10 68°; C8-C9-C10-C11 85°; C11-C12-O13-H37 0°; C8-C17-N18-H40 56°     7.49